**Effects of one substituent (calculated, isolated molecules, 298.15 K, ±2 kJ/mol)**

**Bond dissociation enthalpy**

substituent,molecule,product,bond dissociation enthalpy (kJ/mol)
H,COC(=O)CCF,[CH2]OC(=O)CCF + [H],417
cyanomethyl,N#CCCOC(=O)CCF,N#CC[CH]OC(=O)CCF + [H],417
aminomethyl,NCCOC(=O)CCF,NC[CH]OC(=O)CCF + [H],414
2-oxopropyl,CC(=O)CCOC(=O)CCF,CC(=O)C[CH]OC(=O)CCF + [H],415
silyl,O=C(CCF)OC[SiH3],O=C(CCF)O[CH][SiH3] + [H],392
vinyl,C=CCOC(=O)CCF,C=C[CH]OC(=O)CCF + [H],350

**Deprotonation enthalpy**

substituent,molecule,product,deprotonation enthalpy (kJ/mol)
carboxy,O=C(O)COC(=O)C(O)Cc1ccccc1,O=C(O)[CH-]OC(=O)C(O)Cc1ccccc1,1481
carbamoyl,NC(=O)COC(=O)C(O)Cc1ccccc1,NC(=O)[CH-]OC(=O)C(O)Cc1ccccc1,1513
formyl,O=CCOC(=O)C(O)Cc1ccccc1,O=C[CH-]OC(=O)C(O)Cc1ccccc1,1451
methylsulfonyl,CS(=O)(=O)COC(=O)C(O)Cc1ccccc1,CS(=O)(=O)[CH-]OC(=O)C(O)Cc1ccccc1,1484
nitro,O=C(OC[N+](=O)[O-])C(O)Cc1ccccc1,O=C(O[CH-][N+](=O)[O-])C(O)Cc1ccccc1,1442
acetyl,CC(=O)COC(=O)C(O)Cc1ccccc1,CC(=O)[CH-]OC(=O)C(O)Cc1ccccc1,1466
methoxycarbonyl,COC(=O)COC(=O)C(O)Cc1ccccc1,COC(=O)[CH-]OC(=O)C(O)Cc1ccccc1,1505
cyano,N#CCOC(=O)C(O)Cc1ccccc1,N#C[CH-]OC(=O)C(O)Cc1ccccc1,1492

**Proton affinity**

substituent,molecule,product,proton affinity (kJ/mol)
H,O=C(NCCO)c1ccccc1,OCCNC(=[OH+])c1ccccc1,938
ethyl,CCC(CO)NC(=O)c1ccccc1,CCC(CO)NC(=[OH+])c1ccccc1,926
acetoxy,CC(=O)OC(CO)NC(=O)c1ccccc1,CC(=O)OC(CO)NC(=[OH+])c1ccccc1,939
formyl,O=CC(CO)NC(=O)c1ccccc1,O=CC(CO)NC(=[OH+])c1ccccc1,904
methoxycarbonyl,COC(=O)C(CO)NC(=O)c1ccccc1,COC(=O)C(CO)NC(=[OH+])c1ccccc1,940
trifluoromethyl,O=C(NC(CO)C(F)(F)F)c1ccccc1,OCC(NC(=[OH+])c1ccccc1)C(F)(F)F,892
vinyl,C=CC(CO)NC(=O)c1ccccc1,C=CC(CO)NC(=[OH+])c1ccccc1,942
carboxy,O=C(NC(CO)C(=O)O)c1ccccc1,O=C(O)C(CO)NC(=[OH+])c1ccccc1,898
cyano,N#CC(CO)NC(=O)c1ccccc1,N#CC(CO)NC(=[OH+])c1ccccc1,890
isopropyl,CC(C)C(CO)NC(=O)c1ccccc1,CC(C)C(CO)NC(=[OH+])c1ccccc1,948
mercapto,O=C(NC(S)CO)c1ccccc1,OCC(S)NC(=[OH+])c1ccccc1,913
methyl,CC(CO)NC(=O)c1ccccc1,CC(CO)NC(=[OH+])c1ccccc1,946